**Enthalpies of homolysis of FC1CCCC(c2ccccc2)C1, computed (gas phase, 298.15 K, machine-learned potential, ±0.6 kcal/mol)**

bond  radicals formed                               enthalpy of homolysis (kcal/mol)
C-F   [F] (fluorine atom) + [CH]1CCCC(c2ccccc2)C1   115.3
C-C   FC1C[CH]CCC1 + [c]1ccccc1 (phenyl radical)    101.7
C-H   F[C]1CCCC(c2ccccc2)C1 + [H] (hydrogen atom)   98.4
C-H   FC1[CH]CCC(c2ccccc2)C1 + [H] (hydrogen atom)  100.1
C-H   FC1C[CH]CC(c2ccccc2)C1 + [H] (hydrogen atom)  99.1
C-H   FC1CC[CH]C(c2ccccc2)C1 + [H] (hydrogen atom)  99.1
C-H   FC1CCC[C](c2ccccc2)C1 + [H] (hydrogen atom)   88.4
C-H   FC1CCCC(c2[c]cccc2)C1 + [H] (hydrogen atom)   111.8
C-H   FC1CCCC(c2c[c]ccc2)C1 + [H] (hydrogen atom)   112.4
C-H   FC1CCCC(c2cc[c]cc2)C1 + [H] (hydrogen atom)   112.9
C-H   FC1[CH]C(c2ccccc2)CCC1 + [H] (hydrogen atom)  100.1